# Calculated bonds broken and formed (isolated molecules, 298.15 K, bond dissociation enthalpies in kJ/mol, ±2 kJ/mol)

NCCC=C[N+](=O)[O-] + O (water) → O=[N+]([O-])C=CO + CCN (ethylamine)
Broken: C-C in NCCC=C[N+](=O)[O-] 442, O-H in O (water) 496
Formed: C-O in O=[N+]([O-])C=CO 497, C-H in CCN (ethylamine) 426
ΔH = 938 - 923 = 15 kJ/mol